Conformers of C[C@@H](CCC=O)N(C)C (calculated, isolated molecules, atoms numbered as in the SMILES, hydrogens last, ±0.004 eV):

conformer: shape | ΔE (eV)
1: C1-C2-C3-C4 -179°; C2-C3-C4-C5 70°; C3-C4-C5-O6 5°; C1-C2-N7-C8 74° | 0.000
2: C1-C2-C3-C4 -178°; C2-C3-C4-C5 178°; C3-C4-C5-O6 1°; C1-C2-N7-C8 71° | 0.020
3: C1-C2-C3-C4 175°; C2-C3-C4-C5 54°; C3-C4-C5-O6 98°; C1-C2-N7-C8 69° | 0.067
4: C1-C2-C3-C4 179°; C2-C3-C4-C5 172°; C3-C4-C5-O6 116°; C1-C2-N7-C8 70° | 0.069
5: C1-C2-C3-C4 67°; C2-C3-C4-C5 173°; C3-C4-C5-O6 119°; C1-C2-N7-C8 177° | 0.078